## Calculated isomers (gas phase, 298.15 K)

### C9H14N4O2S (±1.1 kJ/mol)

isomer	ΔH relative to the lowest isomer listed (kJ/mol)
CC(C)Oc1nc(SCN)cnc1/C=N/O	0
CC(C)Oc1nc(SCN)cnc1/C=N\O	7

### C12H14O3 (±1 kJ/mol)

isomer	ΔH relative to the lowest isomer listed (kJ/mol)
CC#CC[C@@H](O)[C@H](O)Oc1ccccc1	0
CC#CC[C@@H](O)[C@@H](O)Oc1ccccc1	0

### C19H18N2O3 (±4 kJ/mol)

isomer	ΔH relative to the lowest isomer listed (kJ/mol)
CO[C@@H](CO)c1ccccc1NC(=O)c1cc2ccccc2cn1	0
C=C[C@@](C)(CC)Oc1c2cccc(C(=O)O)c2cc2cncnc12	42
C#Cc1ccc(C(=O)N(c2ccccc2[N+](=O)[O-])C(C)(C)C)cc1	427

### C8H8O3 (±2 kJ/mol)

isomer	ΔH relative to the lowest isomer listed (kJ/mol)
c1ccc([C@@H]2OCOO2)cc1	0
c1ccc(O[C@@H]2COO2)cc1	74

### C9H15FO (±2 kJ/mol)

isomer	ΔH relative to the lowest isomer listed (kJ/mol)
CC(C)(C)/C=C/C(=O)CCF	0
C=C[C@@H]1C[C@H](O)CC[C@@H](F)C1	18
CC[C@@H]1OCC[C@H]2CC[C@]21F	31
C=C[C@@H]1CC[C@H](F)[C@@H](OC)C1	38
C=CO[C@@H](F)/C=C/C(C)(C)C	72
C=CO[C@@H](/C=C/C(C)C)CF	108

### C15H14O3 (±1.2 kJ/mol)

isomer	ΔH relative to the lowest isomer listed (kJ/mol)
O=C(/C=C/[C@@H](O)c1ccco1)Cc1ccccc1	0
O=C(/C=C\[C@@H](O)c1ccco1)Cc1ccccc1	7

### C7H11NO3 (±0.9 kJ/mol)

isomer	ΔH relative to the lowest isomer listed (kJ/mol)
CC(=O)OC/C=C/C(=O)CN	0
CC(=O)OC/C=C\C(=O)CN	4

### C12H14O2 (±3 kJ/mol)

isomer	ΔH relative to the lowest isomer listed (kJ/mol)
C=C(C)CC(=O)c1ccc(OC)cc1	0
C=CCCC(=O)c1ccc(OC)cc1	12
COc1ccc(CC(=O)C2CC2)cc1	35
COc1ccc(C(=O)CC2CC2)cc1	40
CC#CC[C@@H](O)c1ccc(OC)cc1	112